## Heats of reaction, calculated (isolated molecules, 298.15 K, machine-learned potential, ±0.7 kcal/mol)

| reaction | type | ΔH (kcal/mol) |
| --- | --- | --- |
| COC(=O)c1c[nH]c(-c2ccccc2)n1 + ClCl = COC(=O)c1nc(-c2ccccc2)[nH]c1Cl + Cl | chlorination of the aromatic ring | -24.6 |
| CCCCc1cccc([N+](=O)[O-])c1 + ClCl = CCCC(Cl)c1cccc([N+](=O)[O-])c1 + Cl | chlorination of a saturated carbon | -29.5 |
| COC1CCCC(Cl)C1Cl + ClCl = COC1C(Cl)CCC(Cl)C1Cl + Cl | chlorination of a saturated carbon | -27.9 |
| C=CN1CCC(C(=O)O)CC1 + Cl = O=C(O)C1CCN(CCCl)CC1 | addition of hydrogen chloride to the C=C bond | -8.7 |
| O=Cc1ccc(C(F)(F)F)[nH]1 + C = Cc1ccc(C=O)[nH]1 + FC(F)F | exchange of groups with methane | 1.2 |
| Cc1ccc2cc(C(N)=O)oc2c1 + O = Cc1ccc2cc(C(=O)O)oc2c1 + N | hydrolysis of the C(=O)-N bond | 3.8 |
| N#CCC(=O)c1cccc(S)c1 + O = N#CCC(O)(O)c1cccc(S)c1 | hydration of the carbonyl group | -6.4 |
| COCCC(O)CC1CC1 + ClCl = COCCC(O)(Cl)CC1CC1 + Cl | chlorination of a saturated carbon | -36.4 |